**Calculated bond dissociation enthalpies (isolated molecules, 298.15 K, some bonds left out, ±2 kJ/mol)**

CC(=O)OCC=NO:

bond	radicals formed	bond dissociation enthalpy (kJ/mol)
C-H	CC(=O)OC[C]=NO + [H]	442.9
C-O	C[C]=O + [O]CC=NO	416.9
C-H	[CH2]C(=O)OCC=NO + [H]	412.5
C-C	[CH3] + O=[C]OCC=NO	397.5
C-C	[CH2]OC(C)=O + [CH]=NO	397.1
C-H	CC(=O)O[CH]C=NO + [H]	353.9
O-H	CC(=O)OCC=N[O] + [H]	353.8
C-O	CC([O])=O + [CH2]C=NO	303.8
N-O	CC(=O)OCC=[N] + [OH]	261.3

C[Si](C)(C)n1cccc1:

bond	radicals formed	bond dissociation enthalpy (kJ/mol)
C-H	C[Si](C)(C)n1c[c]cc1 + [H]	497.6
C-H	C[Si](C)(C)n1[c]ccc1 + [H]	495.6
C-H	[CH2][Si](C)(C)n1cccc1 + [H]	424.2
N-Si	C[Si](C)C + C1=C[N]C=C1	421.6
C-Si	[CH3] + C[Si](C)n1cccc1	391.4

CS(=O)(=O)N1CCN(C(N)=O)CC1:

bond	radicals formed	bond dissociation enthalpy (kJ/mol)
N-H	CS(=O)(=O)N1CCN(C([NH])=O)CC1 + [H]	448.0
C-H	[CH2]S(=O)(=O)N1CCN(C(N)=O)CC1 + [H]	433.6
C-H	CS(=O)(=O)N1[CH]CN(C(N)=O)CC1 + [H]	403.3
C-N	CS(=O)(=O)N1CCN([C]=O)CC1 + [NH2]	399.0
C-H	CS(=O)(=O)N1C[CH]N(C(N)=O)CC1 + [H]	392.9
C-N	CS(=O)(=O)N1CC[N]CC1 + N[C]=O	376.6
C-S	[CH3] + NC(=O)N1CCN([S](=O)=O)CC1	310.0
N-S	C[S](=O)=O + NC(=O)N1CC[N]CC1	300.9

O=C(CC(=O)c1ccccc1)Oc1ccccc1:

bond	radicals formed	bond dissociation enthalpy (kJ/mol)
C-H	O=C(CC(=O)c1ccccc1)Oc1[c]cccc1 + [H]	480.4
C-H	O=C(CC(=O)c1ccccc1)Oc1cc[c]cc1 + [H]	474.4
C-H	O=C(CC(=O)c1ccccc1)Oc1c[c]ccc1 + [H]	472.9
C-H	O=C(CC(=O)c1cc[c]cc1)Oc1ccccc1 + [H]	472.3
C-H	O=C(CC(=O)c1c[c]ccc1)Oc1ccccc1 + [H]	472.2
C-H	O=C(CC(=O)c1[c]cccc1)Oc1ccccc1 + [H]	468.5
C-O	[O]C(=O)CC(=O)c1ccccc1 + [c]1ccccc1	426.6
C-C	O=[C]CC(=O)Oc1ccccc1 + [c]1ccccc1	415.5
C-H	O=C([CH]C(=O)c1ccccc1)Oc1ccccc1 + [H]	402.5
C-C	[CH2]C(=O)Oc1ccccc1 + O=[C]c1ccccc1	331.5
C-O	O=[C]CC(=O)c1ccccc1 + [O]c1ccccc1	322.7